Binding of pairs of molecules (calculated, gas phase, best geometry found, against the relaxed molecules far apart, ±0.4 kJ/mol)

pair	energy gained on contact (kJ/mol)	closest contact
fluoromethane, CF with fluorine, FF	4.7	F···F 2.65 Å
NCCCCCl with ethylene, C=C	10.2	H···H 2.67 Å
FBCCF with bromomethane, CBr	15.7	F···H 2.43 Å
CO/C=C/N with hydrogen sulfide, S	17.0	N···H 2.23 Å
C[SiH2]OC(C)=O with methyl formate, COC=O	17.9	O···H 2.33 Å
FCCF with c1cnc[nH]1	20.3	H···N 2.37 Å
pyrrole, c1cc[nH]c1 with pyrrole, c1cc[nH]c1	26.5	H···C 2.47 Å
C=CCC(N)=O with dimethylamine, CNC	28.1	O···H 2.28 Å

7
CF and FF, energy gained on contact 4.7 kJ/mol
C 0.1981 1.0392 0.2598
F -0.6295 0.7631 -0.8144
H 1.2045 0.7085 0.0179
H 0.1864 2.1106 0.4408
H -0.1735 0.5062 1.1309
F -0.2790 -3.2464 -0.3701
F -0.5069 -1.8811 -0.6649

22
NCCCCCl and C=C, energy gained on contact 10.2 kJ/mol
N -0.8671 0.9419 -2.0366
C -0.8942 1.9198 -0.9469
C -0.2416 1.3539 0.3039
C -0.9745 0.1366 0.8543
C -0.2866 -0.3899 2.0930
Cl -1.1119 -1.8468 2.7242
H -1.1301 1.3837 -2.9067
H -1.5508 0.2143 -1.8739
H -0.3312 2.7928 -1.2763
H -1.9067 2.2630 -0.7012
H -0.2090 2.1348 1.0681
H 0.7887 1.0798 0.0681
H -2.0094 0.3910 1.0935
H -0.9946 -0.6598 0.1098
H -0.2904 0.3406 2.8976
H 0.7356 -0.6859 1.8750
C 2.4600 -1.8934 -0.2337
C 1.2989 -1.8957 -0.8853
H 2.7207 -2.6816 0.4589
H 3.1854 -1.1046 -0.3781
H 1.0288 -1.1043 -1.5718
H 0.5800 -2.6903 -0.7356

15
FBCCF and CBr, energy gained on contact 15.7 kJ/mol
F -1.5972 1.0870 -0.4427
B -0.8709 0.7656 0.6230
C 0.6360 1.1767 0.6575
C 1.4646 0.4281 1.6687
F 2.7397 0.9788 1.7520
H -1.4566 0.2839 1.5433
H 0.6396 2.2407 0.9297
H 1.0856 1.1126 -0.3340
H 1.5860 -0.6179 1.3907
H 1.0249 0.4824 2.6644
C -1.1261 -1.5317 -2.2616
Br -0.3776 -2.0883 -0.5616
H -1.8082 -0.7167 -2.0583
H -1.6358 -2.3887 -2.6821
H -0.3040 -1.2127 -2.8891